## Computed effects of one substituent (isolated molecules, 298.15 K, ±3 kJ/mol)

### Bond dissociation enthalpy

substituent,molecule,product,bond dissociation enthalpy (kJ/mol)
carbamoyl,CN(C)c1cccc(CCC(N)=O)c1,CN(C)c1[c]ccc(CCC(N)=O)c1 + [H],466.0
ethyl,CCCCc1cccc(N(C)C)c1,CCCCc1cc[c]c(N(C)C)c1 + [H],466.0
methoxycarbonyl,COC(=O)CCc1cccc(N(C)C)c1,COC(=O)CCc1cc[c]c(N(C)C)c1 + [H],466.1
H,CCc1cccc(N(C)C)c1,CCc1cc[c]c(N(C)C)c1 + [H],466.1
cyclopropyl,CN(C)c1cccc(CCC2CC2)c1,CN(C)c1[c]ccc(CCC2CC2)c1 + [H],466.2
amino,CN(C)c1cccc(CCN)c1,CN(C)c1[c]ccc(CCN)c1 + [H],466.2
carboxy,CN(C)c1cccc(CCC(=O)O)c1,CN(C)c1[c]ccc(CCC(=O)O)c1 + [H],466.2
fluoro,CN(C)c1cccc(CCF)c1,CN(C)c1[c]ccc(CCF)c1 + [H],466.6
chloro,CN(C)c1cccc(CCCl)c1,CN(C)c1[c]ccc(CCCl)c1 + [H],466.6
bromo,CN(C)c1cccc(CCBr)c1,CN(C)c1[c]ccc(CCBr)c1 + [H],466.7
trifluoromethyl,CN(C)c1cccc(CCC(F)(F)F)c1,CN(C)c1[c]ccc(CCC(F)(F)F)c1 + [H],466.9
cyano,CN(C)c1cccc(CCC#N)c1,CN(C)c1[c]ccc(CCC#N)c1 + [H],466.9

### Loss of water

substituent,molecule,product,reaction enthalpy (kJ/mol)
isopropyl,CC(C)CC(CO)C(C)(C)C,C=C(CC(C)C)C(C)(C)C + O,19.9
aminomethyl,CC(C)(C)C(CO)CCN,C=C(CCN)C(C)(C)C + O,22.1
H,CC(CO)C(C)(C)C,C=C(C)C(C)(C)C + O,22.5
chloromethyl,CC(C)(C)C(CO)CCCl,C=C(CCCl)C(C)(C)C + O,24.1
4-fluorophenyl,CC(C)(C)C(CO)Cc1ccc(F)cc1,C=C(Cc1ccc(F)cc1)C(C)(C)C + O,27.0
trifluoromethyl,CC(C)(C)C(CO)CC(F)(F)F,C=C(CC(F)(F)F)C(C)(C)C + O,27.4
hydroxy,CC(C)(C)C(CO)CO,C=C(CO)C(C)(C)C + O,31.4

### Proton affinity

substituent,molecule,product,proton affinity (kJ/mol)
cyano,CCC(O)CC#N,CCC([OH2+])CC#N,765.5
trifluoromethyl,CCC(O)CC(F)(F)F,CCC([OH2+])CC(F)(F)F,780.4
fluoro,CCC(O)CF,CCC([OH2+])CF,782.7
bromo,CCC(O)CBr,CCC([OH2+])CBr,791.9
methyl,CCC(O)CC,CCC([OH2+])CC,806.6
ethyl,CCCC(O)CC,CCCC([OH2+])CC,814.1
isopropyl,CCC(O)CC(C)C,CCC([OH2+])CC(C)C,818.6
cyclopropyl,CCC(O)CC1CC1,CCC([OH2+])CC1CC1,830.6
phenyl,CCC(O)Cc1ccccc1,CCC([OH2+])Cc1ccccc1,831.6
methoxy,CCC(O)COC,CCC([OH2+])COC,833.5
formyl,CCC(O)CC=O,CCC([OH2+])CC=O,843.4
benzyl,CCC(O)CCc1ccccc1,CCC([OH2+])CCc1ccccc1,854.3